Geometry, calculated (gas phase, Å, at the energy minimum)

**NN[C@]1([C@H](CO)C(N)=O)CC[C@@H](CO)C1, C9H19N3O3**

Rotational constants (GHz): 0.715, 0.481, 0.413

34
C9H19N3O3
C -0.0284 1.1668 -1.3110
H 2.4710 -1.1994 1.1046
H 2.9970 0.9559 1.2122
N -1.4987 1.3740 0.7032
H 2.3901 1.1222 -0.4289
C 0.8673 0.8874 1.0897
H 0.6873 -2.7522 -1.4917
H -1.6703 -0.9063 -1.9833
H -2.3119 1.0893 0.1644
O 2.4686 -0.7840 0.2333
C -0.7021 -0.8188 -0.0516
H -0.5906 -0.2901 3.8768
C 0.3156 -0.0877 -2.1057
H -1.6687 -1.0334 0.4074
H 1.3311 -0.4193 -1.8847
H -1.2002 0.7297 2.5793
C -0.6816 -1.1098 -1.5596
O -1.2599 -3.4801 -1.3920
C -0.3123 -2.5416 -1.8853
H 0.8515 1.9514 1.3467
H 0.7246 1.9513 -1.3522
H -0.2870 -2.6883 -2.9644
H -1.5740 3.1512 -0.2799
H -0.9525 1.5868 -1.7225
C -0.3274 0.6753 0.1273
N -0.4347 0.2866 3.0696
N -1.3263 2.7921 0.6357
C 0.7196 0.1048 2.3963
H -1.9460 3.2104 1.3141
H 0.2253 0.0583 -3.1818
H 0.0431 -1.4419 0.4444
O 1.6125 -0.6232 2.8187
H -1.1808 -3.5058 -0.4367
C 2.2486 0.5880 0.5077

**NN[C@]1([C@@H](CO)C(N)=O)CC[C@H](CO)C1, C9H19N3O3**

Rotational constants (GHz): 0.976, 0.441, 0.411

34
C9H19N3O3
H -2.0980 -1.0941 2.5354
H -1.2730 2.9667 -1.9703
H -1.3897 1.3158 1.5355
H 0.6881 -3.6115 1.0586
C -1.4328 0.3486 1.0343
H 0.9422 0.4916 1.5296
C 0.2455 0.7180 -2.4788
H -2.4112 0.2604 0.5571
C -0.9517 2.4782 -1.0500
O 0.2300 -0.3462 -3.0748
C -1.1993 -0.8280 1.9812
H 2.2045 -0.6152 -0.0788
H 0.0996 -3.1735 2.6747
H -1.6613 0.5713 -1.6635
O 0.2056 3.1665 -0.6010
C -0.7126 0.9910 -1.3188
O 1.5351 -1.9032 1.8755
H -1.0302 -1.5698 -1.0388
N 0.8920 0.7765 0.5605
H 1.1080 2.5759 -2.2659
C -0.7067 -1.9779 1.0792
H 2.2247 0.8012 -0.9159
H 0.6520 -1.6653 -0.6338
N 1.0941 1.7237 -2.8068
H 1.6993 1.5881 -3.5959
H 2.2432 -2.3844 2.3052
N 2.1483 0.3941 0.0055
H 0.6102 2.5693 0.0594
H -1.5231 -2.6806 0.9042
H -0.4326 -0.5809 2.7170
H -1.7640 2.5826 -0.3262
C -0.3444 0.2036 -0.0396
C 0.4186 -2.7738 1.7076
C -0.3106 -1.3188 -0.2616

**NN[C@]1([C@@H](CO)C(N)=O)CC[C@@H](CO)C1, C9H19N3O3**

Rotational constants (GHz): 0.787, 0.540, 0.417

34
C9H19N3O3
O -0.8959 1.2345 -2.9624
C 1.3924 -1.7271 0.2234
H -2.1839 1.0829 -0.0995
H -2.4164 -0.7026 -3.2312
H 2.3060 1.2859 -0.1513
H -1.0880 3.0371 -1.0768
N -2.4552 -0.7548 1.4638
H 0.7316 2.0666 -1.9448
C -0.5062 2.3055 -0.5135
O 3.0249 0.6646 0.0320
H 2.8622 0.8062 2.0961
H 3.6969 -0.6006 1.4330
C 1.5530 -0.7548 1.4038
H -0.4548 2.6493 0.5165
N -1.5887 -1.2121 0.4230
C 2.8398 0.0590 1.2942
C -1.4634 0.6324 -2.0594
C -0.5202 -0.2310 0.1115
H -0.0116 -1.6495 -1.4705
H -2.5468 -0.9820 -1.5194
H 0.6249 1.1954 1.3106
H -1.1477 -2.0863 0.6870
O 0.8262 2.2675 -1.0047
H 1.6035 -1.2966 2.3507
H 2.3527 -1.9852 -0.2207
H 0.9282 -2.6594 0.5545
C 0.4913 -0.9888 -0.7641
H -3.3524 -1.1983 1.3284
H -0.3013 0.0794 2.2624
N -2.3614 -0.3551 -2.2895
C 0.3046 0.1575 1.3606
H -2.1137 -1.0258 2.3788
C -1.2163 0.9615 -0.5937
H 1.0858 -0.2755 -1.3287

**C=CC/C=C(\C)O, C6H10O**

Rotational constants (GHz): 4.764, 1.442, 1.379

17
C6H10O
H 1.0476 -1.7098 1.2318
H 1.6013 2.4824 0.0652
H -0.3553 1.1288 -2.4551
C 0.8404 0.9179 -0.7214
C 0.8102 0.2408 0.4300
H 1.1435 0.7569 1.3261
C -1.8629 -0.2681 1.4905
H 0.3031 -1.6957 -0.3348
H -1.6076 0.7428 1.2034
H -2.8219 -0.4316 1.9598
C 0.3268 -1.1628 0.6177
C -1.0257 -1.2798 1.2696
H -0.0213 -0.5518 -2.0238
C 0.3987 0.4474 -2.0634
O 1.3030 2.2071 -0.8052
H -1.3192 -2.2810 1.5662
H 1.2393 0.4565 -2.7564

**N#CCCC(=O)OCCN, C6H10N2O2**

Rotational constants (GHz): 1.724, 1.102, 0.777

20
C6H10N2O2
C -2.1282 1.5278 0.1377
H 3.3331 0.6361 0.2034
H 0.6294 -2.5141 0.3771
H 1.9234 0.8757 -0.5415
C -0.8251 2.1941 0.0992
C -2.0840 0.2021 -0.6305
C 1.9751 -0.8372 0.5623
C 1.0479 -1.7208 -0.2378
H 1.5637 -2.1275 -1.1021
H 2.7556 -1.4810 0.9704
O -0.0355 -0.9448 -0.7999
O -1.1772 -1.1370 1.1352
C -1.0685 -0.7121 0.0122
H -3.0601 -0.2735 -0.5603
H -1.8350 0.3680 -1.6748
N 0.2288 2.6666 0.0510
H -2.8763 2.1933 -0.2881
N 2.5980 0.1599 -0.3007
H 1.4226 -0.4166 1.4085
H -2.3877 1.3409 1.1787

**CP(C)[C@H]1CCCCCCN1, C9H20NP**

Rotational constants (GHz): 1.632, 0.610, 0.496

31
C9H20NP
H -1.1597 -1.5055 1.4393
H 1.7779 -3.8773 1.2237
C -2.0823 0.2993 0.7523
H -2.8061 2.3166 0.9515
H 1.2073 2.4366 -1.1755
C -1.8964 1.8185 0.6099
H 0.3082 -3.2413 1.9546
N 0.8694 0.9232 0.1867
P 1.7524 -1.4663 1.0992
H 3.1462 -0.6730 -0.7339
H -1.0944 2.1353 1.2728
H 0.4447 -3.3410 0.1845
H -0.5780 -0.0547 2.2444
H 0.1282 -0.8893 -0.5955
H -1.0473 0.4840 -1.7824
H -2.5709 2.3589 -1.3534
H -0.6391 1.9183 -2.6774
H -1.2586 3.3495 -0.7607
C 0.7784 1.4323 -1.1745
C -0.6579 1.4979 -1.6693
H 1.8125 1.0237 0.5369
H -2.4124 -0.1342 -0.1965
C 2.7768 -1.6483 -0.4179
C -1.6200 2.3191 -0.8153
H 1.3599 0.8275 -1.8877
C 0.9863 -3.1365 1.1102
C 0.3773 -0.4455 0.3782
H -2.8932 0.1103 1.4582
H 2.2126 -2.0961 -1.2379
H 3.6398 -2.2749 -0.1963
C -0.8616 -0.4671 1.2717